# Isomers (computed, gas phase, 298.15 K)

## C11H12O4 (±0.7 kcal/mol)

{"isomer": "CCc1c(OC(C)=O)cccc1C(=O)O", "delta_h_relative_to_the_lowest_isomer_listed_kcal_per_mol": 0.0}
{"isomer": "COC(=O)c1ccc(OC(C)=O)cc1C", "delta_h_relative_to_the_lowest_isomer_listed_kcal_per_mol": 9.3}

## C7H14Cl2N2O2 (±0.2 kcal/mol)

{"isomer": "CO[C@@H]1NC[C@](C)(Cl)[C@](Cl)(CN)O1", "delta_h_relative_to_the_lowest_isomer_listed_kcal_per_mol": 0.0}
{"isomer": "CO[C@@H]1NC[C@@](C)(Cl)[C@](Cl)(CN)O1", "delta_h_relative_to_the_lowest_isomer_listed_kcal_per_mol": 1.8}
{"isomer": "CO[C@@H]1NC[C@@](C)(Cl)[C@@](Cl)(CN)O1", "delta_h_relative_to_the_lowest_isomer_listed_kcal_per_mol": 3.0}
{"isomer": "CO[C@@H]1NC[C@](C)(Cl)[C@@](Cl)(CN)O1", "delta_h_relative_to_the_lowest_isomer_listed_kcal_per_mol": 4.1}

## C8H14O3 (±0.5 kcal/mol)

{"isomer": "C=C(C)C[C@@H](O)[C@H](O)C(C)=O", "delta_h_relative_to_the_lowest_isomer_listed_kcal_per_mol": 0.0}
{"isomer": "CC(C)[C@@H](O)/C=C/C(=O)CO", "delta_h_relative_to_the_lowest_isomer_listed_kcal_per_mol": 4.9}
{"isomer": "CC(C)C(=O)/C=C\\[C@@H](O)CO", "delta_h_relative_to_the_lowest_isomer_listed_kcal_per_mol": 5.0}
{"isomer": "O=CC[C@@H](O)[C@@H](O)C1CCC1", "delta_h_relative_to_the_lowest_isomer_listed_kcal_per_mol": 13.8}
{"isomer": "CC[C@@H](O)/C=C\\C(=O)COC", "delta_h_relative_to_the_lowest_isomer_listed_kcal_per_mol": 20.1}
{"isomer": "C=C(C)C[C@@H](O)[C@@H](O)[C@@H]1CO1", "delta_h_relative_to_the_lowest_isomer_listed_kcal_per_mol": 29.8}
{"isomer": "C=CCC[C@@H](O)[C@H](O)[C@@H]1CO1", "delta_h_relative_to_the_lowest_isomer_listed_kcal_per_mol": 33.4}
{"isomer": "O[C@@H](C[C@@H]1CO1)[C@@H](O)C1CC1", "delta_h_relative_to_the_lowest_isomer_listed_kcal_per_mol": 38.8}

## C5H8O4 (±0.4 kcal/mol)

{"isomer": "O=CC[C@@H](O)CC(=O)O", "delta_h_relative_to_the_lowest_isomer_listed_kcal_per_mol": 0.0}
{"isomer": "CC(=O)O[C@@H](O)CC=O", "delta_h_relative_to_the_lowest_isomer_listed_kcal_per_mol": 2.7}
{"isomer": "O=C(/C=C\\O)OCCO", "delta_h_relative_to_the_lowest_isomer_listed_kcal_per_mol": 12.2}
{"isomer": "COC(=O)[C@@H](O)CC=O", "delta_h_relative_to_the_lowest_isomer_listed_kcal_per_mol": 12.9}
{"isomer": "CO[C@@H](O)/C=C/C(=O)O", "delta_h_relative_to_the_lowest_isomer_listed_kcal_per_mol": 17.3}
{"isomer": "CC(=O)O/C=C(\\O)CO", "delta_h_relative_to_the_lowest_isomer_listed_kcal_per_mol": 18.8}
{"isomer": "O=C(/C=C/CO)OCO", "delta_h_relative_to_the_lowest_isomer_listed_kcal_per_mol": 18.8}
{"isomer": "CO/C=C/C(=O)OCO", "delta_h_relative_to_the_lowest_isomer_listed_kcal_per_mol": 22.0}
{"isomer": "O=C(/C=C/C(O)O)CO", "delta_h_relative_to_the_lowest_isomer_listed_kcal_per_mol": 25.7}
{"isomer": "O=C(O)C/C=C\\COO", "delta_h_relative_to_the_lowest_isomer_listed_kcal_per_mol": 70.5}
{"isomer": "CC(=O)O/C=C\\COO", "delta_h_relative_to_the_lowest_isomer_listed_kcal_per_mol": 79.6}
{"isomer": "COC(=O)/C=C/COO", "delta_h_relative_to_the_lowest_isomer_listed_kcal_per_mol": 81.8}

## C8H9BO3 (±0.2 kcal/mol)

{"isomer": "OB(O)[C@@H]1O[C@H]1c1ccccc1", "delta_h_relative_to_the_lowest_isomer_listed_kcal_per_mol": 0.0}
{"isomer": "OB(O)[C@@H]1O[C@@H]1c1ccccc1", "delta_h_relative_to_the_lowest_isomer_listed_kcal_per_mol": 1.3}

## C10H13F3O (±0.2 kcal/mol)

{"isomer": "C=CC[C@@H]1C=CCC[C@H]1OC(F)(F)F", "delta_h_relative_to_the_lowest_isomer_listed_kcal_per_mol": 0.0}
{"isomer": "C=CC[C@@H]1C=CCC[C@@H]1OC(F)(F)F", "delta_h_relative_to_the_lowest_isomer_listed_kcal_per_mol": 1.2}

## C13H21N3O6S (±0.3 kcal/mol)

{"isomer": "CS(=O)(=O)[C@@H]1N[C@@H]1NC(=O)CNC(=O)[C@]12CCO[C@H]1CCCO2", "delta_h_relative_to_the_lowest_isomer_listed_kcal_per_mol": 0.0}
{"isomer": "CS(=O)(=O)[C@@H]1N[C@@H]1NC(=O)CNC(=O)[C@@]12CCO[C@@H]1CCCO2", "delta_h_relative_to_the_lowest_isomer_listed_kcal_per_mol": 2.7}
{"isomer": "CS(=O)(=O)[C@@H]1N[C@@H]1NC(=O)CNC(=O)[C@@]12CCO[C@H]1CCCO2", "delta_h_relative_to_the_lowest_isomer_listed_kcal_per_mol": 5.2}
{"isomer": "CS(=O)(=O)[C@@H]1N[C@@H]1NC(=O)CNC(=O)[C@]12CCO[C@@H]1CCCO2", "delta_h_relative_to_the_lowest_isomer_listed_kcal_per_mol": 5.2}

## C4H9NO2S (±0.4 kcal/mol)

{"isomer": "COC(=O)NCSC", "delta_h_relative_to_the_lowest_isomer_listed_kcal_per_mol": 0.0}
{"isomer": "CN(CS)C(=O)CO", "delta_h_relative_to_the_lowest_isomer_listed_kcal_per_mol": 8.7}
{"isomer": "C[S@@](=O)CC(=O)CN", "delta_h_relative_to_the_lowest_isomer_listed_kcal_per_mol": 29.0}
{"isomer": "CO/C(CSC)=N/O", "delta_h_relative_to_the_lowest_isomer_listed_kcal_per_mol": 53.8}